# Conformers, computed (isolated molecules, atoms numbered as in the SMILES, hydrogens last, from a machine-learned potential, ±0.1 kcal/mol)

## CCCOC(=O)NCN(C)C

conformer  shape                                                                                     energy above the lowest (kcal/mol)
1          C1-C2-C3-O4 178°; C2-C3-O4-C5 82°; C3-O4-C5-O6 2°; O4-C5-N7-C8 178°; C5-N7-C8-N9 -96°     0.00
2          C1-C2-C3-O4 179°; C2-C3-O4-C5 83°; C3-O4-C5-O6 2°; O4-C5-N7-C8 171°; C5-N7-C8-N9 -101°    0.52
3          C1-C2-C3-O4 60°; C2-C3-O4-C5 82°; C3-O4-C5-O6 3°; O4-C5-N7-C8 -171°; C5-N7-C8-N9 102°     0.62
4          C1-C2-C3-O4 64°; C2-C3-O4-C5 -180°; C3-O4-C5-O6 -1°; O4-C5-N7-C8 170°; C5-N7-C8-N9 -103°  0.72

## CCCOC(=O)NCO

conformer  shape                                                                                     energy above the lowest (kcal/mol)
1          C1-C2-C3-O4 -176°; C2-C3-O4-C5 -83°; C3-O4-C5-O6 -2°; O4-C5-N7-C8 -171°; C5-N7-C8-O9 63°  0.00
2          C1-C2-C3-O4 -64°; C2-C3-O4-C5 -178°; C3-O4-C5-O6 -1°; O4-C5-N7-C8 -170°; C5-N7-C8-O9 64°  0.05
3          C1-C2-C3-O4 64°; C2-C3-O4-C5 -176°; C3-O4-C5-O6 0°; O4-C5-N7-C8 -170°; C5-N7-C8-O9 64°    0.05
4          C1-C2-C3-O4 179°; C2-C3-O4-C5 85°; C3-O4-C5-O6 -1°; O4-C5-N7-C8 11°; C5-N7-C8-O9 69°      1.95
5          C1-C2-C3-O4 62°; C2-C3-O4-C5 180°; C3-O4-C5-O6 2°; O4-C5-N7-C8 -12°; C5-N7-C8-O9 -68°     2.00

## CCCOC(=O)NCOC

conformer  shape                                                                                    energy above the lowest (kcal/mol)
1          C1-C2-C3-O4 179°; C2-C3-O4-C5 82°; C3-O4-C5-O6 4°; O4-C5-N7-C8 -172°; C5-N7-C8-O9 98°    0.00
2          C1-C2-C3-O4 58°; C2-C3-O4-C5 81°; C3-O4-C5-O6 1°; O4-C5-N7-C8 171°; C5-N7-C8-O9 -97°     0.01
3          C1-C2-C3-O4 -64°; C2-C3-O4-C5 175°; C3-O4-C5-O6 -1°; O4-C5-N7-C8 172°; C5-N7-C8-O9 -97°  0.13
4          C1-C2-C3-O4 -64°; C2-C3-O4-C5 104°; C3-O4-C5-O6 5°; O4-C5-N7-C8 -170°; C5-N7-C8-O9 97°   0.31
5          C1-C2-C3-O4 -60°; C2-C3-O4-C5 -84°; C3-O4-C5-O6 -3°; O4-C5-N7-C8 163°; C5-N7-C8-O9 -84°  1.67